# Geometry, computed (isolated molecules, Å, at the energy minimum)

22
C7H11NO3
H 0.0720 -0.0234 3.0866
O 1.3095 1.3019 2.0015
O -0.7403 -0.5142 2.9296
H -2.3755 -0.2595 1.7731
C -1.4202 -0.0328 -0.7314
C 0.6351 0.0602 -2.1455
C -0.6967 -0.5371 0.4849
H -2.4893 0.1136 -0.6293
H -0.8072 -1.6251 0.5462
H -1.4303 0.6001 -2.7197
H 0.7831 -0.5205 -3.0582
C -1.3230 0.0217 1.7613
O 1.2304 1.9636 -0.0549
C 0.8178 -0.3122 0.3911
H 1.2223 -1.7215 -1.0938
C -0.8307 0.2294 -1.8979
C 1.3525 -0.6419 -0.9931
H 1.0769 1.0392 -2.3279
H 1.3136 -0.9097 1.1513
H -1.2770 1.1150 1.7596
N 1.1532 1.1003 0.7992
H 2.4238 -0.4471 -1.0328
SMILES: O=[N+]([O-])[C@@H]1CCC=C[C@@H]1CO

22
C7H11NO3
H -2.3768 0.4744 1.9714
C -0.0833 -1.9347 -1.0157
C 0.6349 1.5126 0.5730
H -1.9110 -1.3723 -1.3557
O -1.1184 -1.5051 -1.8816
H 0.0181 0.6839 -1.3280
C -0.7908 1.7362 1.0627
O 2.8771 -0.2573 -0.3703
H 1.0246 -1.3256 0.6997
H -1.3675 2.2851 0.3131
H 0.7968 -2.0655 -1.6439
H 1.0467 2.4291 0.1515
C 0.2044 -0.9276 0.0960
H -1.5367 -1.6510 1.2474
O 2.2295 0.8397 -2.1237
C -1.4751 0.4375 1.3735
N 2.0278 0.3105 -1.0422
H -0.7770 2.3644 1.9540
C -1.0125 -0.7448 0.9623
H -0.3215 -2.9046 -0.5694
H 1.2722 1.2029 1.4027
C 0.6383 0.4122 -0.4768
SMILES: O=[N+]([O-])[C@@H]1CCC=C[C@H]1CO

25
C10H11NO2S
C 1.5164 1.8398 1.0356
C 0.1526 3.6844 0.7211
H 0.3134 -2.7816 -0.2107
O 1.1987 -1.4110 2.0444
H -0.9341 -1.0562 -3.3520
C 0.1393 -0.1743 -1.7958
C 0.5245 -0.0953 -0.3394
C -1.3303 -2.1693 -1.4742
C 0.6043 1.3172 0.1609
C -0.4641 -0.9197 0.4826
H 2.3351 1.2610 1.4370
H -1.2701 -2.9136 0.5590
C -0.6953 -1.0869 -2.2966
H -1.4135 -0.3971 0.5828
H 0.5766 0.5738 -2.4445
S -0.5776 2.4947 -0.2708
H 1.8667 3.7919 2.0242
H -2.3963 -1.9574 -1.3534
O -0.7588 -0.8529 2.7912
H -0.2651 4.6754 0.7709
N 0.0369 -1.0625 1.8903
C -0.6627 -2.3049 -0.1104
H 1.5138 -0.5388 -0.2010
H -1.2694 -3.1184 -2.0078
C 1.2590 3.2015 1.3566
SMILES: O=[N+]([O-])[C@@H]1CCC=C[C@H]1c1cccs1

33
C14H15NO3
H -0.9058 2.0236 -3.5069
C -1.4240 -1.9076 1.9521
C -0.6330 1.1663 -0.1464
H 3.1730 1.3691 2.5870
C 1.5157 0.9919 1.1764
C 0.8751 1.4991 -0.0825
H -1.6019 -2.1735 2.9820
C -0.9844 -1.2867 -0.7284
O -1.7064 -5.1294 0.4908
H 2.6735 1.1391 -1.2185
O -1.9397 -4.4991 2.5496
C -1.2361 -2.6037 -0.3642
H -2.2619 1.5923 -1.5833
H -1.2741 -3.3973 -1.0935
C -1.4507 -2.8899 0.9736
H -1.1268 0.1784 2.3195
H 1.4949 2.6561 -2.6620
H -0.8363 -1.0431 -1.7709
H 2.6147 2.8415 1.6391
C 1.0718 1.6506 -2.5758
N -1.7199 -4.2775 1.3677
H 1.4021 1.1098 -3.4648
C 2.4143 1.8292 1.9677
H 1.4509 -0.1084 -1.3846
C -1.1667 -0.5996 1.5689
C 1.5995 0.9724 -1.3165
H 0.9485 2.5913 -0.0748
H 1.6403 -0.0847 1.2464
H -1.1247 1.7926 0.6023
O 1.0675 1.5940 2.3956
C -0.9400 -0.2713 0.2285
C -1.1836 1.5259 -1.4992
C -0.4259 1.7488 -2.5751
SMILES: O=[N+]([O-])c1ccc([C@@H]2C=CCC[C@@H]2[C@H]2CO2)cc1